Electron affinities of radicals (calculated, isolated molecules, 298.15 K, machine-learned potential, ±0.5 kcal/mol):

{"radical": "COP(=O)(CCCCC[NH])OC", "anion": "COP(=O)(CCCCC[NH-])OC", "electron_affinity_kcal_per_mol": 29.5}
{"radical": "CC1CCCC([S])C1", "anion": "CC1CCCC([S-])C1", "electron_affinity_kcal_per_mol": 48.7}
{"radical": "CSSCC[O]", "anion": "CSSCC[O-]", "electron_affinity_kcal_per_mol": 55.0}
{"radical": "C=CC=C(C[O])c1cscn1", "anion": "C=CC=C(C[O-])c1cscn1", "electron_affinity_kcal_per_mol": 55.5}